Calculated geometry and vibrations (gas phase, Å, at the energy minimum):

C=C[C@H](OC/C=C\P(C)C)C(C)C, C11H21OP:

34
C=C[C@H](OC/C=C\P(C)C)C(C)C C11H21OP
H -4.549 -1.712 1.783
C 0.205 -1.707 -1.858
H 0.034 -2.338 -2.719
H 2.741 -1.010 0.751
H -1.471 0.721 -1.190
H -0.510 -1.818 1.908
H -1.447 2.487 -1.328
C 1.011 0.417 -0.818
H 4.190 1.646 -1.497
C 3.218 -0.558 -0.121
H -1.657 -1.377 3.189
C -1.281 1.776 0.676
C -4.111 -0.714 1.803
C 3.177 1.345 -1.762
O 0.374 1.673 -1.053
H -1.958 -2.796 2.165
P -2.482 -0.758 0.952
H 3.251 0.640 -2.591
H 2.503 1.423 0.263
C -1.025 1.636 -0.794
H 0.595 -0.038 0.091
H -0.916 2.702 1.111
H -1.956 1.110 2.532
H 1.031 -0.119 -2.953
C -1.859 0.870 1.474
H 3.227 -1.300 -0.919
H -0.101 -2.091 -0.893
H -4.782 -0.038 1.276
H 2.634 2.224 -2.103
H -4.019 -0.389 2.841
C 2.490 0.705 -0.562
H 4.251 -0.330 0.140
C 0.757 -0.501 -1.976
C -1.566 -1.779 2.179

Harmonic vibrations (cm^-1): 14, 26, 45, 61, 80, 83, 136, 160, 196, 206, 219, 226, 240, 248, 265, 278, 293, 323, 352, 365, 430, 460, 485, 538, 592, 685, 696, 723, 726, 754, 831, 846, 891, 910, 923, 934, 944, 960, 968, 976, 1001, 1016, 1017, 1023, 1070, 1074, 1109, 1170, 1199, 1227, 1239, 1300, 1310, 1314, 1328, 1331, 1339, 1363, 1378, 1384, 1405, 1409, 1422, 1466, 1466, 1469, 1477, 1481, 1496, 1500, 1506, 1510, 1520, 1661, 1690, 2989, 3021, 3025, 3030, 3034, 3036, 3043, 3089, 3097, 3103, 3104, 3109, 3112, 3113, 3121, 3129, 3129, 3140, 3144, 3163, 3232
Zero-point energy: 186.9 kcal/mol
Entropy at 298.15 K (vibrations below 60 cm^-1 counted as 60): 552.1 J/(mol K)
Rotational constants (GHz): 1.136, 0.362, 0.333

C=C[C@H](OC/C=C\P(C)C)C(F)(F)F, C9H14F3OP:

28
C=C[C@H](OC/C=C\P(C)C)C(F)(F)F C9H14F3OP
H -0.576 2.446 1.111
F -3.742 -1.435 -1.159
H -1.396 -0.535 -0.582
H 1.605 1.061 -2.080
H 2.574 1.197 1.637
H 3.730 -0.289 -1.785
F -4.519 0.292 -0.128
H -1.533 -2.460 2.557
C 3.131 0.617 0.904
H -0.578 -2.114 1.011
P 1.961 -0.409 -0.078
H 3.788 -1.798 -0.852
H -0.145 0.732 1.223
C -2.199 -0.149 0.054
O -1.981 1.210 0.380
C 3.127 -1.075 -1.329
H 2.569 -1.594 -2.108
H 3.816 -0.041 1.440
C -3.462 -0.180 -0.790
C 1.179 0.883 -1.096
H -0.301 2.336 -1.415
C 0.114 1.606 -0.729
H 3.704 1.296 0.273
H -3.175 -0.751 1.930
C -1.436 -1.904 1.636
C -0.599 1.494 0.582
F -3.322 0.544 -1.901
C -2.331 -0.981 1.292

Harmonic vibrations (cm^-1): 6, 22, 46, 54, 72, 91, 132, 167, 185, 199, 212, 214, 241, 270, 282, 330, 347, 372, 414, 448, 488, 551, 556, 574, 670, 682, 725, 729, 735, 740, 831, 882, 893, 925, 966, 969, 971, 978, 1004, 1018, 1033, 1067, 1121, 1160, 1198, 1223, 1233, 1302, 1309, 1316, 1324, 1330, 1339, 1363, 1406, 1421, 1466, 1468, 1472, 1478, 1481, 1500, 1656, 1695, 3021, 3028, 3030, 3040, 3100, 3118, 3118, 3119, 3127, 3130, 3144, 3157, 3179, 3241
Zero-point energy: 137.1 kcal/mol
Entropy at 298.15 K (vibrations below 60 cm^-1 counted as 60): 544.6 J/(mol K)
Rotational constants (GHz): 1.049, 0.296, 0.286

C=C[C@H](OC/C=C/P(C)C)C(N)=O, C9H16NO2P:

29
C=C[C@H](OC/C=C/P(C)C)C(N)=O C9H16NO2P
H -1.201 -1.823 -1.721
H 2.275 1.461 1.523
O -2.014 0.543 -1.169
O 0.447 2.031 0.919
C 1.039 -1.249 0.158
H 0.519 -1.601 1.050
H -0.528 3.975 1.980
C -1.867 2.609 1.110
H -2.324 4.437 2.026
C 1.523 -0.004 0.142
H 2.026 0.361 -0.747
H 1.084 -4.102 0.444
N -0.324 1.974 -1.668
C 1.339 0.968 1.266
P 1.130 -2.348 -1.285
H -1.062 0.638 1.181
C -0.663 -2.723 -1.427
H -1.074 -3.088 -0.484
H -0.448 1.859 -2.656
H 1.589 -4.725 -1.138
H 0.959 0.451 2.151
C 1.681 -3.889 -0.445
C -1.553 3.736 1.741
H 0.413 2.549 -1.303
H -0.808 -3.485 -2.193
H -2.895 2.370 0.864
C -0.867 1.582 0.663
C -1.120 1.292 -0.821
H 2.728 -3.798 -0.160

Harmonic vibrations (cm^-1): 30, 42, 56, 76, 88, 109, 126, 156, 196, 204, 216, 229, 248, 264, 277, 317, 327, 360, 391, 437, 544, 549, 588, 600, 653, 688, 725, 751, 771, 812, 839, 895, 926, 930, 948, 953, 972, 990, 999, 1020, 1030, 1080, 1096, 1109, 1163, 1238, 1272, 1305, 1315, 1317, 1319, 1335, 1371, 1389, 1397, 1443, 1467, 1468, 1477, 1483, 1502, 1607, 1672, 1692, 1765, 3022, 3022, 3026, 3033, 3083, 3106, 3110, 3113, 3129, 3130, 3152, 3160, 3179, 3257, 3604, 3747
Zero-point energy: 150.8 kcal/mol
Entropy at 298.15 K (vibrations below 60 cm^-1 counted as 60): 535.2 J/(mol K)
Rotational constants (GHz): 1.291, 0.372, 0.329